Vibrations, computed (gas phase, harmonic)

**O=C(c1ccc(NCF)nc1)[C@@]12CCCCC[C@@H]1CCSC2, C17H23FN2OS**

Frequencies (harmonic, cm-1): 20, 41, 47, 64, 82, 103, 119, 138, 146, 161, 173, 203, 208, 262, 279, 287, 290, 314, 331, 349, 372, 402, 414, 422, 432, 479, 496, 522, 530, 579, 596, 616, 632, 649, 664, 693, 711, 738, 774, 789, 812, 821, 831, 839, 846, 862, 898, 929, 936, 962, 972, 980, 989, 994, 1005, 1028, 1044, 1054, 1075, 1089, 1096, 1101, 1128, 1144, 1159, 1161, 1171, 1181, 1222, 1234, 1244, 1253, 1268, 1272, 1279, 1302, 1308, 1317, 1321, 1326, 1328, 1343, 1358, 1370, 1374, 1386, 1393, 1399, 1408, 1409, 1411, 1434, 1462, 1472, 1481, 1490, 1494, 1504, 1505, 1511, 1518, 1532, 1542, 1626, 1645, 1713, 3020, 3023, 3025, 3029, 3036, 3037, 3041, 3046, 3053, 3060, 3070, 3076, 3082, 3094, 3101, 3103, 3106, 3107, 3185, 3186, 3188, 3212, 3634
Zero-point energy: 240.5 kcal/mol
Entropy at 298.15 K (vibrations below 60 cm^-1 counted as 60): 608.5 J/(mol K)
Rotational constants (GHz): 0.542, 0.129, 0.120

**O=C(c1ccc(NCF)nc1)[C@@]12CCCCC[C@H]1CCSC2, C17H23FN2OS**

Frequencies (harmonic, cm-1): 20, 35, 52, 64, 82, 96, 109, 126, 150, 157, 196, 213, 226, 261, 275, 282, 315, 320, 332, 341, 374, 404, 409, 419, 440, 457, 487, 510, 537, 549, 576, 594, 622, 652, 665, 696, 729, 760, 781, 796, 811, 814, 830, 847, 850, 879, 896, 914, 958, 968, 972, 982, 986, 991, 1004, 1032, 1043, 1070, 1076, 1088, 1096, 1103, 1119, 1133, 1142, 1160, 1179, 1182, 1201, 1226, 1238, 1247, 1263, 1272, 1282, 1292, 1308, 1316, 1322, 1326, 1328, 1340, 1356, 1366, 1378, 1381, 1392, 1397, 1400, 1407, 1413, 1434, 1466, 1473, 1484, 1491, 1493, 1495, 1502, 1503, 1509, 1533, 1541, 1628, 1645, 1720, 2987, 3011, 3014, 3026, 3026, 3029, 3033, 3036, 3046, 3063, 3066, 3072, 3082, 3101, 3102, 3105, 3112, 3114, 3185, 3186, 3198, 3222, 3637
Zero-point energy: 240.3 kcal/mol
Entropy at 298.15 K (vibrations below 60 cm^-1 counted as 60): 608.7 J/(mol K)
Rotational constants (GHz): 0.525, 0.134, 0.123

**O=C(c1ccc2[nH]ccc2c1)c1ncn[nH]1, C11H8N4O**

Frequencies (harmonic, cm-1): 30, 49, 106, 108, 200, 228, 233, 283, 299, 389, 419, 433, 437, 558, 576, 590, 616, 644, 683, 706, 722, 734, 778, 794, 794, 837, 876, 882, 904, 914, 957, 964, 979, 984, 1057, 1088, 1107, 1137, 1150, 1178, 1211, 1244, 1276, 1302, 1313, 1346, 1359, 1384, 1421, 1457, 1483, 1492, 1515, 1558, 1565, 1623, 1660, 1687, 3190, 3217, 3219, 3255, 3273, 3276, 3658, 3689
Zero-point energy: 113.1 kcal/mol
Entropy at 298.15 K (vibrations below 60 cm^-1 counted as 60): 453.2 J/(mol K)
Rotational constants (GHz): 1.395, 0.297, 0.245

**O=C(c1ccc2c(c1)ncc1ccccc12)c1cnncn1, C17H10N4O**

Frequencies (harmonic, cm-1): 23, 34, 51, 76, 107, 133, 149, 188, 218, 233, 283, 313, 346, 354, 394, 414, 437, 454, 497, 505, 514, 544, 559, 587, 626, 645, 664, 724, 730, 745, 756, 768, 776, 802, 820, 854, 882, 887, 902, 925, 942, 956, 975, 980, 987, 992, 1006, 1013, 1019, 1055, 1068, 1126, 1137, 1161, 1167, 1180, 1210, 1250, 1254, 1273, 1301, 1319, 1324, 1360, 1372, 1381, 1421, 1437, 1468, 1480, 1492, 1518, 1563, 1568, 1593, 1617, 1636, 1659, 1664, 1717, 3140, 3180, 3190, 3197, 3206, 3210, 3212, 3218, 3218, 3232
Zero-point energy: 148.1 kcal/mol
Entropy at 298.15 K (vibrations below 60 cm^-1 counted as 60): 532.8 J/(mol K)
Rotational constants (GHz): 0.882, 0.132, 0.117

**O=C(c1ccc2c(c1S)CC[C@@H]2C(=O)O)c1cncc(F)c1Cl, C16H11ClFNO3S**

Frequencies (harmonic, cm-1): 16, 25, 40, 46, 55, 67, 104, 119, 132, 162, 193, 202, 234, 247, 250, 266, 285, 319, 335, 381, 398, 404, 413, 432, 493, 513, 529, 550, 560, 567, 581, 616, 628, 637, 653, 700, 720, 745, 758, 774, 788, 807, 837, 848, 885, 904, 916, 955, 961, 965, 969, 975, 1053, 1063, 1084, 1122, 1153, 1164, 1176, 1184, 1192, 1201, 1241, 1251, 1263, 1293, 1295, 1310, 1315, 1332, 1350, 1355, 1399, 1431, 1450, 1479, 1488, 1494, 1498, 1606, 1609, 1624, 1630, 1694, 1816, 2675, 3045, 3069, 3088, 3096, 3138, 3188, 3192, 3193, 3209, 3765
Zero-point energy: 150.4 kcal/mol
Entropy at 298.15 K (vibrations below 60 cm^-1 counted as 60): 613.9 J/(mol K)
Rotational constants (GHz): 0.384, 0.137, 0.116

**O=C(c1ccc2ccccc2c1)c1ncccn1, C15H10N2O**

Frequencies (harmonic, cm-1): 26, 31, 62, 84, 160, 182, 188, 248, 262, 343, 371, 395, 399, 415, 479, 493, 521, 565, 616, 626, 636, 643, 720, 739, 771, 783, 784, 819, 835, 847, 869, 882, 916, 944, 975, 989, 997, 1001, 1003, 1009, 1014, 1039, 1092, 1116, 1142, 1161, 1170, 1194, 1204, 1229, 1273, 1290, 1292, 1348, 1384, 1396, 1426, 1460, 1466, 1474, 1505, 1548, 1608, 1618, 1622, 1643, 1677, 1736, 3175, 3179, 3180, 3180, 3183, 3194, 3194, 3206, 3212, 3221
Zero-point energy: 133.9 kcal/mol
Entropy at 298.15 K (vibrations below 60 cm^-1 counted as 60): 485.5 J/(mol K)
Rotational constants (GHz): 0.953, 0.243, 0.204